Calculated electron affinities of radicals (gas phase, 298.15 K, ±2 kJ/mol):

| radical | anion | electron affinity (kJ/mol) |
| --- | --- | --- |
| [CH2]C(=O)C(CF)CC=O | [CH2-]C(=O)C(CF)CC=O | 225.4 |
| CC(=O)[C](CF)CC=O | CC(=O)[C-](CF)CC=O | 242.9 |
| CC(=O)C([CH]C=O)CF | CC(=O)C([CH-]C=O)CF | 244.3 |
| [C]#CC(C)CCC(C)C | [C-]#CC(C)CCC(C)C | 287.5 |